# Electron affinities of radicals, computed (gas phase, 298.15 K, ±0.02 eV)

radical                     anion                        electron affinity (eV)
[C]#Cc1ncccc1[N+](=O)[O-]   [C-]#Cc1ncccc1[N+](=O)[O-]   3.780
[O]C1C2CCCC12               [O-]C1C2CCCC12               1.475
[CH2]S(=O)(=O)C(N)C(=O)NCN  [CH2-]S(=O)(=O)C(N)C(=O)NCN  2.718
CS(=O)(=O)[C](N)C(=O)NCN    CS(=O)(=O)[C-](N)C(=O)NCN    2.093
CS(=O)(=O)C(N)C(=O)[N]CN    CS(=O)(=O)C(N)C(=O)[N-]CN    3.601
CS(=O)(=O)C(N)C(=O)NC[NH]   CS(=O)(=O)C(N)C(=O)NC[NH-]   1.714